## Geometry of O=C(O)[C@@H]1CCC[C@@H]2Cc3ccc(/C=N/O)nc3[C@@H]21, C14H16N2O3, computed (isolated molecules, Å, at the energy minimum)

Rotational constants (GHz): 0.772, 0.232, 0.205

35
C14H16N2O3
H 1.41 1.06 4.02
H -1.47 -3.01 -3.06
H 0.48 3.48 -0.90
H -1.76 -1.00 0.90
H -3.09 -1.74 -1.76
H -0.24 -1.78 -2.82
H 3.06 -2.08 -0.42
O 1.56 -0.71 -1.40
N 2.18 2.95 3.69
C -0.10 -1.89 -0.07
C -1.11 -2.25 -2.37
H -2.72 0.29 -0.71
C -1.04 -0.68 0.14
H -0.01 -3.72 -1.21
H -1.58 1.77 -2.13
C 1.53 1.91 3.35
C 0.92 1.82 2.02
C -0.71 -2.91 -1.05
H 3.14 3.64 5.13
H -2.49 -0.73 -3.06
C 0.41 2.70 -0.16
C -1.81 -0.15 -1.10
C 1.28 -1.54 -0.57
C -0.31 0.55 0.59
C 1.01 2.85 1.08
H -1.60 -3.33 -0.58
C -0.27 1.51 -0.41
H 1.55 3.75 1.35
N 0.26 0.67 1.79
H 0.05 -2.37 0.89
H -0.22 0.67 -2.37
C -2.20 -1.22 -2.12
O 2.21 -2.33 -0.02
O 2.67 2.81 5.00
C -0.96 1.02 -1.65